# Conformers, calculated (isolated molecules, atoms numbered as in the SMILES, hydrogens last, from a machine-learned potential, ±0.1 kcal/mol)

## C(#C[C@H]1C[C@@H]2CCS[C@@H]2C1)c1cnc(CNc2nccnn2)cn1

conformer,shape,ΔE (kcal/mol)
1,N13-C14-C15-N16 -1°; C14-C15-N16-C17 175°; C15-N16-C17-N18 4°,0.00
2,N13-C14-C15-N16 -66°; C14-C15-N16-C17 -70°; C15-N16-C17-N18 -15°,0.02
3,N13-C14-C15-N16 -66°; C14-C15-N16-C17 -70°; C15-N16-C17-N18 -17°,0.06
4,N13-C14-C15-N16 -68°; C14-C15-N16-C17 -69°; C15-N16-C17-N18 166°,0.24
5,N13-C14-C15-N16 -67°; C14-C15-N16-C17 -71°; C15-N16-C17-N18 -17°,0.56

## CC(=O)NC1(CN)CCCC1

conformer,shape,ΔE (kcal/mol)
1,C1-C2-N4-C5 172°; C2-N4-C5-C6 176°; N4-C5-C6-N7 50°; C5-C6-N7-H18 -168°,0.00
2,C1-C2-N4-C5 -171°; C2-N4-C5-C6 -180°; N4-C5-C6-N7 -52°; C5-C6-N7-H18 -72°,1.59
3,C1-C2-N4-C5 168°; C2-N4-C5-C6 -60°; N4-C5-C6-N7 -60°; C5-C6-N7-H18 -81°,2.18
4,C1-C2-N4-C5 171°; C2-N4-C5-C6 177°; N4-C5-C6-N7 -65°; C5-C6-N7-H18 53°,3.04
5,C1-C2-N4-C5 -179°; C2-N4-C5-C6 59°; N4-C5-C6-N7 53°; C5-C6-N7-H18 54°,3.04